Calculated geometry of CCCN(C)c1cc[nH]c1, C8H14N2 (isolated molecules, Å, at the energy minimum):

24
CCCN(C)c1cc[nH]c1 C8H14N2
C -0.3282 2.2274 -2.2659
C -0.0027 0.9264 -1.5472
C -1.1637 0.4727 -0.6675
N -0.9245 -0.7371 0.1067
C -0.8208 -1.9394 -0.6894
C 0.0554 -0.6249 1.1002
C 0.2658 0.5017 1.9515
C 1.2787 0.1751 2.8197
N 1.6901 -1.0915 2.5369
C 0.9623 -1.5940 1.4795
H 0.5026 2.5594 -2.8864
H -0.5486 3.0209 -1.5508
H -1.2004 2.1123 -2.9108
H 0.8839 1.0522 -0.9230
H 0.2297 0.1482 -2.2770
H -2.0465 0.2938 -1.2856
H -1.4267 1.2744 0.0245
H 0.1366 -2.0270 -1.2212
H -0.9304 -2.8115 -0.0452
H -1.6275 -1.9521 -1.4200
H -0.2671 1.4358 1.9378
H 1.7285 0.7461 3.6116
H 2.4159 -1.5846 3.0176
H 1.1377 -2.5844 1.1038

Rotational constants (GHz): 2.248, 0.860, 0.703